Electron affinities of radicals (calculated, gas phase, 298.15 K, ±0.5 kcal/mol)

radical: anion | electron affinity (kcal/mol)
[C]#CC1CCC(S)CC1: [C-]#CC1CCC(S)CC1 | 72.1
C#CC1CCC([S])CC1: C#CC1CCC([S-])CC1 | 51.4
[C]#CC1CC(SC)CO1: [C-]#CC1CC(SC)CO1 | 77.5
C1CC2[N]COC2CN1: C1CC2[N-]COC2CN1 | 28.1
C1CC2NCOC2C[N]1: C1CC2NCOC2C[N-]1 | 26.0